Enthalpies of homolysis (computed, gas phase, 298.15 K, machine-learned potential, ±0.02 eV)

NCc1cc(N)oc1O

bond: radicals formed | enthalpy of homolysis (eV)
C-N: [NH2] + [CH2]c1cc(N)oc1O | 3.317
C-C: [CH2]N + Nc1c[c]c(O)o1 | 4.540
C-N: NCc1c[c]oc1O + [NH2] | 4.769
C-O: NCc1[c]oc(N)c1 + [OH] | 5.255
N-H: [NH]Cc1cc(N)oc1O + [H] | 4.334
C-H: N[CH]c1cc(N)oc1O + [H] | 3.659
C-H: NCc1[c]c(N)oc1O + [H] | 4.918
N-H: [NH]c1cc(CN)c(O)o1 + [H] | 3.148
O-H: NCc1cc(N)oc1[O] + [H] | 2.640

N#Cc1cnccc1C(F)(F)F

C-C: [C]#N + FC(F)(F)c1[c]cncc1 | 5.665
C-C: N#Cc1[c]ccnc1 + F[C](F)F | 4.625
C-F: N#Cc1cnccc1[C](F)F + [F] | 5.042
C-H: N#Cc1[c]nccc1C(F)(F)F + [H] | 4.748
C-H: N#Cc1cn[c]cc1C(F)(F)F + [H] | 4.714
C-H: N#Cc1cnc[c]c1C(F)(F)F + [H] | 5.004

CC(=O)CC=CC(N)=O

C-C: [CH3] + NC(=O)C=CC[C]=O | 3.713
C-C: C[C]=O + [CH2]C=CC(N)=O | 2.900
C-C: [CH2]C(C)=O + [CH]=CC(N)=O | 4.142
C-C: [CH]=CCC(C)=O + N[C]=O | 4.329
C-N: CC(=O)CC=C[C]=O + [NH2] | 4.263
C-H: [CH2]C(=O)CC=CC(N)=O + [H] | 4.192
C-H: CC(=O)[CH]C=CC(N)=O + [H] | 3.503
C-H: CC(=O)C[C]=CC(N)=O + [H] | 4.674
C-H: CC(=O)CC=[C]C(N)=O + [H] | 4.758
N-H: CC(=O)CC=CC([NH])=O + [H] | 4.842